Computed deprotonation enthalpies (gas phase, 298.15 K, ±2 kJ/mol):

C#CC1C=CC=CC1=O

{"ion_formed": "C#C[c-]1ccccc1=O", "atom": "C", "deprotonation_enthalpy_kj_per_mol": 1329.0}
{"ion_formed": "[C-]#CC1C=CC=CC1=O", "atom": "C", "deprotonation_enthalpy_kj_per_mol": 1553.7}

C=CC1C=CC=CC1=O

{"ion_formed": "C=C[c-]1ccccc1=O", "atom": "C", "deprotonation_enthalpy_kj_per_mol": 1346.4}

CC#CC1C=CC=CC1=O

{"ion_formed": "CC#C[c-]1ccccc1=O", "atom": "C", "deprotonation_enthalpy_kj_per_mol": 1340.1}